**Enthalpies of isomers, calculated (gas phase, 298.15 K)**

C5H8N2O3 (±1.9 kJ/mol):

isomer	enthalpy above the lowest of these (kJ/mol)
C=C(C)NC(=O)NC(=O)O	0.0
C=CNC(=O)NC(=O)OC	50.9
NC(=O)CNC(=O)CC=O	54.1
N#CCNC(=O)OCCO	134.7
CC(=O)O[C@H]1N[C@@H]1C(N)=O	137.2
N[C@H](C=O)C(=O)NCC=O	143.6
CC(=O)N/C=N/OC(C)=O	203.1
C=C(C)C/C(=N\O)[N+](=O)[O-]	602.2

C9H12O4 (±1 kJ/mol):

isomer	enthalpy above the lowest of these (kJ/mol)
O=C(O)C[C@H]1C(=O)OC[C@H]1C1CC1	0.0
O=C(O)C[C@H]1C(=O)OC[C@@H]1C1CC1	1.0

C10H11NO2S (±1 kJ/mol):

isomer	enthalpy above the lowest of these (kJ/mol)
COc1ccc([C@H]2C(=O)N[C@H]2S)cc1	0.0
COc1ccc([C@H]2C(=O)N[C@@H]2S)cc1	1.6

C7H11FNO2P (±0.9 kJ/mol):

isomer	enthalpy above the lowest of these (kJ/mol)
CP(C)[C@H]1C(=O)NC(=O)[C@@H]1CF	0.0
CP(C)[C@H]1C(=O)NC(=O)[C@H]1CF	9.1

C9H17NO4 (±1 kJ/mol):

isomer	enthalpy above the lowest of these (kJ/mol)
COC(=O)[C@H]1CNC[C@H](OC)[C@@H]1OC	0.0
COC(=O)[C@H]1CNC[C@@H](OC)[C@@H]1OC	3.0
COC(=O)[C@H]1CNC[C@H](OC)[C@H]1OC	3.9
COC(=O)[C@H]1CNC[C@@H](OC)[C@H]1OC	5.4

C14H19N5O3S (±4 kJ/mol):

isomer	enthalpy above the lowest of these (kJ/mol)
COC(=O)c1c(S)nc(NN)c2nc([C@H](O)C3CCCC3)[nH]c12	0.0
CC/C(=N/c1nc(S(N)(=O)=O)co1)c1cncnc1C(C)(C)C	116.1
NN[C@H]1CCCC[C@H]1C#Cc1cc(C(N)=O)c(S(N)(=O)=O)cn1	213.7
OCCc1nnc(CC[C@H](O)CCO)c(/N=N/c2ccsc2)n1	298.8